Conformers (calculated, isolated molecules, atoms numbered as in the SMILES, hydrogens last, machine-learned potential, ±0.4 kJ/mol)

CSCCCOC(C)=O:

conformer: shape | relative energy (kJ/mol)
- 1: C1-S2-C3-C4 -56°; S2-C3-C4-C5 -56°; C3-C4-C5-O6 -178°; C4-C5-O6-C7 -81°; C5-O6-C7-C8 -180° | 0.00
- 2: C1-S2-C3-C4 71°; S2-C3-C4-C5 64°; C3-C4-C5-O6 59°; C4-C5-O6-C7 82°; C5-O6-C7-C8 -180° | 1.11
- 3: C1-S2-C3-C4 -68°; S2-C3-C4-C5 -61°; C3-C4-C5-O6 -60°; C4-C5-O6-C7 -179°; C5-O6-C7-C8 -179° | 1.19
- 4: C1-S2-C3-C4 -93°; S2-C3-C4-C5 61°; C3-C4-C5-O6 60°; C4-C5-O6-C7 -169°; C5-O6-C7-C8 178° | 2.10
- 5: C1-S2-C3-C4 -179°; S2-C3-C4-C5 66°; C3-C4-C5-O6 61°; C4-C5-O6-C7 178°; C5-O6-C7-C8 179° | 3.39

CC(C)C/N=C\CC(F)(F)F:

- 1: C1-C2-C4-N5 173°; C2-C4-N5-C6 168°; N5-C6-C7-C8 161°; C6-C7-C8-F9 180° | 0.00
- 2: C1-C2-C4-N5 169°; C2-C4-N5-C6 111°; N5-C6-C7-C8 -146°; C6-C7-C8-F9 179° | 0.44
- 3: C1-C2-C4-N5 63°; C2-C4-N5-C6 -178°; N5-C6-C7-C8 -106°; C6-C7-C8-F9 -58° | 1.52
- 4: C1-C2-C4-N5 64°; C2-C4-N5-C6 -175°; N5-C6-C7-C8 122°; C6-C7-C8-F9 58° | 1.67
- 5: C1-C2-C4-N5 173°; C2-C4-N5-C6 179°; N5-C6-C7-C8 123°; C6-C7-C8-F9 178° | 1.77

C[C@@]1(S)[C@@H](Cl)N[C@@H]([N+](=O)[O-])[C@H]1[N+](=O)[O-]:

- 1: C1-C2-S3-H18 169°; N6-C7-N8-O9 -6°; C7-C11-N12-O13 -146° | 0.00
- 2: C1-C2-S3-H18 -42°; N6-C7-N8-O9 -8°; C7-C11-N12-O13 32° | 2.65
- 3: C1-C2-S3-H18 63°; N6-C7-N8-O9 178°; C7-C11-N12-O13 -145° | 6.96
- 4: C1-C2-S3-H18 173°; N6-C7-N8-O9 107°; C7-C11-N12-O13 -31° | 9.82
- 5: C1-C2-S3-H18 -60°; N6-C7-N8-O9 97°; C7-C11-N12-O13 -40° | 12.87

C[C@@]1(S)[C@@H]([N+](=O)[O-])[C@@H]([N+](=O)[O-])N[C@@H]1Cl:

- 1: C1-C2-S3-H18 -81°; C2-C4-N5-O6 73°; C4-C8-N9-O10 -51° | 0.00
- 2: C1-C2-S3-H18 45°; C2-C4-N5-O6 -17°; C4-C8-N9-O10 32° | 0.49
- 3: C1-C2-S3-H18 -169°; C2-C4-N5-O6 172°; C4-C8-N9-O10 30° | 5.66
- 4: C1-C2-S3-H18 68°; C2-C4-N5-O6 -101°; C4-C8-N9-O10 142° | 7.33

C[C@]1(S)[C@@H]([N+](=O)[O-])[C@@H]([N+](=O)[O-])N[C@@H]1Cl:

- 1: C1-C2-S3-H18 175°; C2-C4-N5-O6 -113°; C4-C8-N9-O10 129° | 0.00
- 2: C1-C2-S3-H18 -180°; C2-C4-N5-O6 158°; C4-C8-N9-O10 -133° | 1.63
- 3: C1-C2-S3-H18 -49°; C2-C4-N5-O6 70°; C4-C8-N9-O10 131° | 4.76
- 4: C1-C2-S3-H18 66°; C2-C4-N5-O6 -103°; C4-C8-N9-O10 -51° | 4.81
- 5: C1-C2-S3-H18 -61°; C2-C4-N5-O6 4°; C4-C8-N9-O10 -31° | 5.25

CN[C@@]1(S(C)(=O)=O)NC[C@@H](CNc2ccnc3ccnnc23)CS1:

- 1: C1-N2-C3-S4 -64°; N2-C3-S4-C5 -167°; C9-C10-C11-N12 -176°; C10-C11-N12-C13 75°; C11-N12-C13-C14 5°; N2 on C3 axial; S4 on C3 equatorial; C11 on C10 equatorial | 0.00
- 2: C1-N2-C3-S4 -168°; N2-C3-S4-C5 -45°; C9-C10-C11-N12 -58°; C10-C11-N12-C13 -76°; C11-N12-C13-C14 -5°; N2 on C3 equatorial; S4 on C3 axial; C11 on C10 axial | 1.88
- 3: C1-N2-C3-S4 -65°; N2-C3-S4-C5 -167°; C9-C10-C11-N12 62°; C10-C11-N12-C13 97°; C11-N12-C13-C14 5°; N2 on C3 axial; S4 on C3 equatorial; C11 on C10 equatorial | 4.40
- 4: C1-N2-C3-S4 -178°; N2-C3-S4-C5 -155°; C9-C10-C11-N12 -68°; C10-C11-N12-C13 104°; C11-N12-C13-C14 -7°; N2 on C3 equatorial; S4 on C3 axial; C11 on C10 axial; hydrogen bond N2-H···O7 2.20 Å | 7.28
- 5: C1-N2-C3-S4 -57°; N2-C3-S4-C5 -166°; C9-C10-C11-N12 -175°; C10-C11-N12-C13 -167°; C11-N12-C13-C14 9° | 12.90